## Acidities, computed (gas phase, 298.15 K, machine-learned potential, ±0.6 kcal/mol)

### C[Si](C)(C)C1NC(=O)C1C(F)(F)F

ion formed: atom, deprotonation enthalpy (kcal/mol)
C[Si](C)(C)C1[N-]C(=O)C1C(F)(F)F: N, 345.0
C[Si](C)(C)C1NC(=O)[C-]1C(F)(F)F: C, 353.9

### CC(=O)C1CCCCC1c1ccccc1

[CH2-]C(=O)C1CCCCC1c1ccccc1: C, 363.2
CC(=O)[C-]1CCCCC1c1ccccc1: C, 364.7

### NC(=O)c1cc(CO)oc1C(=O)O

NC(=O)c1cc(CO)oc1C(=O)[O-]: O, 321.0
NC(=O)c1cc(C[O-])oc1C(=O)O: O, 354.4

### CC(=O)Nc1cocc1C#N

CC(=O)[N-]c1cocc1C#N: N, 339.2
[CH2-]C(=O)Nc1cocc1C#N: C, 362.2

### CCc1ccc(C(=O)OC)[nH]1

CCc1ccc(C(=O)OC)[n-]1: N, 349.2

### O=S(=O)(NCC(F)(F)F)c1cccc(F)c1

O=S(=O)([N-]CC(F)(F)F)c1cccc(F)c1: N, 329.9

### SC12CCC1COCN2

[S-]C12CCC1COCN2: S, 344.6